Calculated positions (Å) and forces (eV/Å, ±0.009), a distorted molecule. Atoms in the order of the SMILES, hydrogens last

Cc1ccc(-c2ccc(C(N)=O)o2)cc1

Energy above the relaxed shape: 2.938 eV

atom x y z Fx Fy Fz
C1 3.514 -3.017 0.523 -0.005 -0.122 1.499
C2 2.408 -1.995 0.572 -1.073 1.824 -0.693
C3 2.343 -0.950 1.571 2.835 -6.184 -3.080
C4 1.408 -0.084 1.393 -4.587 7.274 4.176
C5 0.424 -0.024 0.447 -0.484 -1.214 -3.249
C6 -0.618 0.995 0.296 0.896 1.864 4.964
C7 -0.902 2.069 1.252 -4.945 -3.653 -10.306
C8 -2.087 2.684 0.543 3.132 1.408 5.322
C9 -2.370 2.004 -0.503 -1.188 -2.162 -3.725
C10 -3.427 2.217 -1.521 0.447 -2.371 -0.559
N11 -3.470 1.357 -2.586 6.507 -2.238 3.860
O12 -4.284 3.020 -1.387 -1.605 2.598 0.688
O13 -1.540 0.922 -0.660 0.335 0.074 -0.674
C14 0.507 -1.024 -0.589 -4.696 5.318 1.623
C15 1.403 -1.917 -0.487 6.498 -5.797 0.909
H16 4.421 -2.659 0.010 -0.455 -0.056 0.014
H17 3.165 -3.954 0.067 0.244 0.302 0.147
H18 3.815 -3.211 1.598 -0.186 -0.083 -1.238
H19 3.048 -1.060 2.328 0.823 0.578 1.474
H20 1.226 0.734 2.266 0.755 -1.724 -1.961
H21 -0.435 2.343 2.033 3.215 1.874 5.335
H22 -2.565 3.538 0.930 -0.678 0.759 -0.028
H23 -2.846 0.508 -2.552 -1.188 1.653 -0.265
H24 -4.166 1.370 -3.181 -4.211 0.272 -3.292
H25 -0.319 -0.986 -1.262 0.020 -0.365 -0.886
H26 1.545 -2.715 -1.218 -0.407 0.171 -0.053